Conformers, computed (gas phase, atoms numbered as in the SMILES, hydrogens last, ±0.4 kJ/mol)

**CCC/C(=N\O)Oc1ccccc1**

conformer	shape	energy above the lowest (kJ/mol)
1	C1-C2-C3-C4 -63°; C2-C3-C4-N5 106°; C4-N5-O6-H21 179°; C3-C4-O7-C8 172°; C4-O7-C8-C9 -80°	0.00
2	C1-C2-C3-C4 -179°; C2-C3-C4-N5 -87°; C4-N5-O6-H21 -178°; C3-C4-O7-C8 -175°; C4-O7-C8-C9 85°	0.28
3	C1-C2-C3-C4 -62°; C2-C3-C4-N5 -78°; C4-N5-O6-H21 -178°; C3-C4-O7-C8 -178°; C4-O7-C8-C9 -96°	1.03

**CP(C)[C@H](NN)C(=O)c1ccccc1[N+](=O)[O-]**

conformer	shape	energy above the lowest (kJ/mol)
1	C1-P2-C4-N5 43°; P2-C4-N5-N6 167°; C4-N5-N6-H26 -156°; P2-C4-C7-O8 117°; C4-C7-C9-C10 -65°	0.00
2	C1-P2-C4-N5 44°; P2-C4-N5-N6 143°; C4-N5-N6-H26 -162°; P2-C4-C7-O8 95°; C4-C7-C9-C10 106°	4.61
3	C1-P2-C4-N5 44°; P2-C4-N5-N6 141°; C4-N5-N6-H26 -161°; P2-C4-C7-O8 94°; C4-C7-C9-C10 101°; hydrogen bond N5-H···O8 2.28 Å	4.74
4	C1-P2-C4-N5 -165°; P2-C4-N5-N6 69°; C4-N5-N6-H26 81°; P2-C4-C7-O8 -28°; C4-C7-C9-C10 103°	16.33
5	C1-P2-C4-N5 -77°; P2-C4-N5-N6 -56°; C4-N5-N6-H26 30°; P2-C4-C7-O8 22°; C4-C7-C9-C10 -58°	21.39

**C=C(C)[C@H](Cl)CCCc1ccccc1**

conformer	shape	energy above the lowest (kJ/mol)
1	C1-C2-C4-Cl5 -112°; C2-C4-C6-C7 -61°; C4-C6-C7-C8 175°; C6-C7-C8-C9 -64°; C7-C8-C9-C10 -73°	0.00
2	C1-C2-C4-Cl5 -114°; C2-C4-C6-C7 -59°; C4-C6-C7-C8 -178°; C6-C7-C8-C9 64°; C7-C8-C9-C10 -105°	2.74
3	C1-C2-C4-Cl5 -115°; C2-C4-C6-C7 -56°; C4-C6-C7-C8 -62°; C6-C7-C8-C9 -58°; C7-C8-C9-C10 -67°	2.81
4	C1-C2-C4-Cl5 -114°; C2-C4-C6-C7 -172°; C4-C6-C7-C8 178°; C6-C7-C8-C9 -63°; C7-C8-C9-C10 -73°	3.08
5	C1-C2-C4-Cl5 -114°; C2-C4-C6-C7 -60°; C4-C6-C7-C8 -178°; C6-C7-C8-C9 179°; C7-C8-C9-C10 88°	3.19